**Deprotonation enthalpies (calculated, isolated molecules, 298.15 K, ±0.6 kcal/mol)**

**NCCSc1nnc2c(Cl)c(Cl)sc2c1C(=O)O**

| ion formed | atom | deprotonation enthalpy (kcal/mol) |
| --- | --- | --- |
| NCCSc1nnc2c(Cl)c(Cl)sc2c1C(=O)[O-] | O | 317.2 |

**NCC1COC(=O)C1c1ccccc1**

| ion formed | atom | deprotonation enthalpy (kcal/mol) |
| --- | --- | --- |
| NCC1COC(=O)[C-]1c1ccccc1 | C | 347.8 |
| [NH-]CC1COC(=O)C1c1ccccc1 | N | 376.1 |

**C=CC12CNCC1SC2**

| ion formed | atom | deprotonation enthalpy (kcal/mol) |
| --- | --- | --- |
| C=CC12C[N-]CC1SC2 | N | 382.0 |

**OCCC(F)c1ccc(Cl)cc1**

| ion formed | atom | deprotonation enthalpy (kcal/mol) |
| --- | --- | --- |
| [O-]CCC(F)c1ccc(Cl)cc1 | O | 361.4 |